# Computed bond lengths and angles of C=C(CO/C=C/[S@@](C)=O)c1ccc(F)cc1 (gas phase, atoms numbered as in the SMILES, hydrogens last)

bond,length (Å)
C1=C2,1.338
C2-C3,1.509
C3-O4,1.425
O4-C5,1.343
C5=C6,1.338
C6-S7,1.759
S7-C8,1.798
S7=O9,1.481
C2-C10,1.477
C10:C11,1.398
C11:C12,1.388
C12:C13,1.383
C13-F14,1.342
C13:C15,1.382
C15:C16,1.389
C16:C10,1.398

angle,value (degrees)
C1-C2-C3,119.1
C1-C2-C10,122.5
C3-C2-C10,118.3
C2-C3-O4,114.3
C3-O4-C5,117.3
O4-C5-C6,128.2
C5-C6-S7,117.0
C6-S7-C8,96.2
C6-S7-O9,108.3
C8-S7-O9,105.7
C2-C10-C11,120.3
C2-C10-C16,121.2
C11-C10-C16,118.4
C10-C11-C12,121.3